Calculated bond lengths and angles of CC[C@@H]1C[C@@H]2CCN[C@]2(N(C)C)CN1 (gas phase, atoms numbered as in the SMILES, hydrogens last)

bond: length (Å)
C1-C2: 1.522
C2-C3: 1.521
C3-C4: 1.521
C4-C5: 1.529
C5-C6: 1.528
C6-C7: 1.525
C7-N8: 1.468
N8-C9: 1.477
C9-N10: 1.470
N10-C11: 1.459
N10-C12: 1.459
C9-C13: 1.531
C13-N14: 1.455
N14-C3: 1.475
C9-C5: 1.560

angle: value (degrees)
C1-C2-C3: 112.8
C2-C3-C4: 112.1
C2-C3-N14: 110.0
C4-C3-N14: 108.6
C3-C4-C5: 111.3
C4-C5-C6: 114.9
C4-C5-C9: 112.1
C6-C5-C9: 104.2
C5-C6-C7: 102.7
C6-C7-N8: 105.4
C7-N8-C9: 107.7
N8-C9-N10: 112.5
N8-C9-C13: 109.8
N8-C9-C5: 106.6